Conformers (computed, gas phase, atoms numbered as in the SMILES, hydrogens last, from a machine-learned potential, ±0.004 eV):

NCc1cc(C2CC2)[nH]n1:

conformer,shape,ΔE (eV)
1,H11-N1-C2-C3 57°; N1-C2-C3-C4 172°; C4-C5-C6-C7 -97°,0.000
2,H11-N1-C2-C3 -178°; N1-C2-C3-C4 43°; C4-C5-C6-C7 23°,0.002
3,H11-N1-C2-C3 178°; N1-C2-C3-C4 -48°; C4-C5-C6-C7 -34°,0.004
4,H11-N1-C2-C3 -55°; N1-C2-C3-C4 -138°; C4-C5-C6-C7 -32°,0.007
5,H11-N1-C2-C3 -63°; N1-C2-C3-C4 -48°; C4-C5-C6-C7 128°,0.033

NCc1cc(C2CCC2)n[nH]1:

conformer,shape,ΔE (eV)
1,H12-N1-C2-C3 171°; N1-C2-C3-C4 151°; C4-C5-C6-C7 -55°,0.000
2,H12-N1-C2-C3 -170°; N1-C2-C3-C4 -152°; C4-C5-C6-C7 -122°,0.003
3,H12-N1-C2-C3 -170°; N1-C2-C3-C4 -151°; C4-C5-C6-C7 153°,0.005
4,H12-N1-C2-C3 72°; N1-C2-C3-C4 -152°; C4-C5-C6-C7 161°,0.030
5,H12-N1-C2-C3 -72°; N1-C2-C3-C4 151°; C4-C5-C6-C7 169°,0.046

NCc1cc(CC(=O)O)n[nH]1:

conformer,shape,ΔE (eV)
1,H12-N1-C2-C3 167°; N1-C2-C3-C4 154°; C4-C5-C6-C7 -133°; C5-C6-C7-O8 149°; C6-C7-O9-H19 7°; hydrogen bond O9-H···N10 1.84 Å,0.000
2,H12-N1-C2-C3 77°; N1-C2-C3-C4 -156°; C4-C5-C6-C7 -130°; C5-C6-C7-O8 148°; C6-C7-O9-H19 7°; hydrogen bond O9-H···N10 1.86 Å,0.005
3,H12-N1-C2-C3 170°; N1-C2-C3-C4 151°; C4-C5-C6-C7 -59°; C5-C6-C7-O8 13°; C6-C7-O9-H19 -178°,0.040
4,H12-N1-C2-C3 -170°; N1-C2-C3-C4 -152°; C4-C5-C6-C7 -51°; C5-C6-C7-O8 13°; C6-C7-O9-H19 -178°,0.041
5,H12-N1-C2-C3 169°; N1-C2-C3-C4 153°; C4-C5-C6-C7 -61°; C5-C6-C7-O8 -111°; C6-C7-O9-H19 -179°,0.062

NCc1cc(Cc2ccccc2)n[nH]1:

conformer,shape,ΔE (eV)
1,H15-N1-C2-C3 72°; N1-C2-C3-C4 -152°; C4-C5-C6-C7 64°; C5-C6-C7-C8 -119°,0.000
2,H15-N1-C2-C3 169°; N1-C2-C3-C4 152°; C4-C5-C6-C7 68°; C5-C6-C7-C8 56°,0.000
3,H15-N1-C2-C3 168°; N1-C2-C3-C4 153°; C4-C5-C6-C7 69°; C5-C6-C7-C8 -120°,0.002
4,H15-N1-C2-C3 72°; N1-C2-C3-C4 -152°; C4-C5-C6-C7 50°; C5-C6-C7-C8 71°,0.004
5,H15-N1-C2-C3 -59°; N1-C2-C3-C4 76°; C4-C5-C6-C7 -65°; C5-C6-C7-C8 105°,0.094

NCc1cc(O)n[nH]1:

conformer,shape,ΔE (eV)
1,H9-N1-C2-C3 73°; N1-C2-C3-C4 -154°; C4-C5-O6-H14 -180°,0.000
2,H9-N1-C2-C3 -54°; N1-C2-C3-C4 -73°; C4-C5-O6-H14 -179°,0.092
3,H9-N1-C2-C3 64°; N1-C2-C3-C4 31°; C4-C5-O6-H14 179°,0.105
4,H9-N1-C2-C3 -61°; N1-C2-C3-C4 -180°; C4-C5-O6-H14 180°,0.117
5,H9-N1-C2-C3 74°; N1-C2-C3-C4 -154°; C4-C5-O6-H14 0°,0.146

NCc1ccn[nH]1:

conformer,shape,ΔE (eV)
1,H8-N1-C2-C3 -169°; N1-C2-C3-C4 -151°,0.000
2,H8-N1-C2-C3 57°; N1-C2-C3-C4 -88°,0.088
3,H8-N1-C2-C3 -178°; N1-C2-C3-C4 29°,0.103